# Proton affinities of CC(=O)C1CCC(=O)C(C)C1 (calculated, gas phase, 298.15 K, from a machine-learned potential, ±0.02 eV)

ion formed,atom,proton affinity (eV)
CC(=[OH+])C1CCC(=O)C(C)C1,O,8.477